## Enthalpies of homolysis (calculated, isolated molecules, 298.15 K, some bonds left out, machine-learned potential, ±3 kJ/mol)

### CC(=O)C(O)NC(=O)c1ccccc1

bond: radicals formed; enthalpy of homolysis (kJ/mol)
C-H: CC(=O)C(O)NC(=O)c1cc[c]cc1 + [H] (hydrogen atom); 472.4
C-H: CC(=O)C(O)NC(=O)c1c[c]ccc1 + [H] (hydrogen atom); 472.4
C-H: CC(=O)C(O)NC(=O)c1[c]cccc1 + [H] (hydrogen atom); 466.3
N-H: CC(=O)C(O)[N]C(=O)c1ccccc1 + [H] (hydrogen atom); 454.7
O-H: CC(=O)C([O])NC(=O)c1ccccc1 + [H] (hydrogen atom); 444.8
C-C: CC(=O)C(O)N[C]=O + [c]1ccccc1 (phenyl radical); 434.6
C-N: CC(=O)C([NH])O + O=[C]c1ccccc1; 405.2
C-H: [CH2]C(=O)C(O)NC(=O)c1ccccc1 + [H] (hydrogen atom); 402.1
C-C: [CH3] (methyl radical) + O=[C]C(O)NC(=O)c1ccccc1; 378.4
C-O: CC(=O)[CH]NC(=O)c1ccccc1 + [OH] (hydroxyl radical); 340.1
C-N: CC(=O)[CH]O + [NH]C(=O)c1ccccc1; 339.0
C-C: C[C]=O (acetyl radical) + O=C(N[CH]O)c1ccccc1; 327.7
C-H: CC(=O)[C](O)NC(=O)c1ccccc1 + [H] (hydrogen atom); 314.9

### CC(=O)NC(Br)NC(=O)c1ccccc1

C-H: CC(=O)NC(Br)NC(=O)c1cc[c]cc1 + [H] (hydrogen atom); 472.4
C-H: CC(=O)NC(Br)NC(=O)c1c[c]ccc1 + [H] (hydrogen atom); 472.4
C-H: CC(=O)NC(Br)NC(=O)c1[c]cccc1 + [H] (hydrogen atom); 467.0
C-C: CC(=O)NC(Br)N[C]=O + [c]1ccccc1 (phenyl radical); 434.1
C-H: [CH2]C(=O)NC(Br)NC(=O)c1ccccc1 + [H] (hydrogen atom); 411.4
C-H: CC(=O)N[C](Br)NC(=O)c1ccccc1 + [H] (hydrogen atom); 397.3
C-N: CC([NH])=O + O=C(N[CH]Br)c1ccccc1; 393.3
C-N: CC(=O)N[CH]Br + [NH]C(=O)c1ccccc1; 389.5
C-C: [CH3] (methyl radical) + O=[C]NC(Br)NC(=O)c1ccccc1; 380.6
C-Br: CC(=O)N[CH]NC(=O)c1ccccc1 + [Br] (bromine atom); 251.5

### CC(=O)NC(C#N)NC(=O)c1ccccc1

C-H: CC(=O)NC(C#N)NC(=O)c1c[c]ccc1 + [H] (hydrogen atom); 472.7
C-H: CC(=O)NC(C#N)NC(=O)c1cc[c]cc1 + [H] (hydrogen atom); 472.6
N-H: CC(=O)[N]C(C#N)NC(=O)c1ccccc1 + [H] (hydrogen atom); 466.2
C-H: CC(=O)NC(C#N)NC(=O)c1[c]cccc1 + [H] (hydrogen atom); 465.6
N-H: CC(=O)NC(C#N)[N]C(=O)c1ccccc1 + [H] (hydrogen atom); 459.8
C-C: CC(=O)N[CH]NC(=O)c1ccccc1 + [C]#N; 434.5
C-C: CC(=O)NC(C#N)N[C]=O + [c]1ccccc1 (phenyl radical); 433.6
C-N: C[C]=O (acetyl radical) + N#CC([NH])NC(=O)c1ccccc1; 412.2
C-H: [CH2]C(=O)NC(C#N)NC(=O)c1ccccc1 + [H] (hydrogen atom); 411.8
C-N: CC(=O)NC([NH])C#N + O=[C]c1ccccc1; 410.5
C-C: [CH3] (methyl radical) + N#CC(N[C]=O)NC(=O)c1ccccc1; 379.4
C-H: CC(=O)N[C](C#N)NC(=O)c1ccccc1 + [H] (hydrogen atom); 350.4
C-N: CC([NH])=O + N#C[CH]NC(=O)c1ccccc1; 337.8
C-N: CC(=O)N[CH]C#N + [NH]C(=O)c1ccccc1; 334.1

### CC(=O)NC(C)NC(=O)c1ccccc1

C-H: CC(=O)NC(C)NC(=O)c1cc[c]cc1 + [H] (hydrogen atom); 471.7
C-H: CC(=O)NC(C)NC(=O)c1c[c]ccc1 + [H] (hydrogen atom); 471.6
C-H: CC(=O)NC(C)NC(=O)c1[c]cccc1 + [H] (hydrogen atom); 465.5
N-H: CC(=O)[N]C(C)NC(=O)c1ccccc1 + [H] (hydrogen atom); 455.1
N-H: CC(=O)NC(C)[N]C(=O)c1ccccc1 + [H] (hydrogen atom); 450.9
C-H: [CH2]C(NC(C)=O)NC(=O)c1ccccc1 + [H] (hydrogen atom); 430.4
C-C: CC(=O)NC(C)N[C]=O + [c]1ccccc1 (phenyl radical); 424.9
C-H: [CH2]C(=O)NC(C)NC(=O)c1ccccc1 + [H] (hydrogen atom); 411.2
C-N: CC(=O)NC(C)[NH] + O=[C]c1ccccc1; 406.0
C-N: C[C]=O (acetyl radical) + CC([NH])NC(=O)c1ccccc1; 405.9
C-N: CC([NH])=O + C[CH]NC(=O)c1ccccc1; 387.7
C-N: C[CH]NC(C)=O + [NH]C(=O)c1ccccc1; 385.2
C-H: C[C](NC(C)=O)NC(=O)c1ccccc1 + [H] (hydrogen atom); 381.1
C-C: [CH3] (methyl radical) + CC(N[C]=O)NC(=O)c1ccccc1; 371.9
C-C: CC(=O)N[CH]NC(=O)c1ccccc1 + [CH3] (methyl radical); 339.1

### CC(=O)NC(CN)NC(=O)c1ccccc1

C-H: CC(=O)NC(CN)NC(=O)c1c[c]ccc1 + [H] (hydrogen atom); 464.3
C-H: CC(=O)NC(CN)NC(=O)c1cc[c]cc1 + [H] (hydrogen atom); 462.7
C-H: CC(=O)NC(CN)NC(=O)c1[c]cccc1 + [H] (hydrogen atom); 456.8
N-H: CC(=O)NC(CN)[N]C(=O)c1ccccc1 + [H] (hydrogen atom); 448.8
N-H: CC(=O)[N]C(CN)NC(=O)c1ccccc1 + [H] (hydrogen atom); 445.0
C-C: CC(=O)NC(CN)N[C]=O + [c]1ccccc1 (phenyl radical); 424.0
N-H: CC(=O)NC(C[NH])NC(=O)c1ccccc1 + [H] (hydrogen atom); 417.1
C-H: [CH2]C(=O)NC(CN)NC(=O)c1ccccc1 + [H] (hydrogen atom); 410.9
C-N: CC(=O)NC([NH])CN + O=[C]c1ccccc1; 399.2
C-N: C[C]=O (acetyl radical) + [NH]C(CN)NC(=O)c1ccccc1; 398.4
C-H: CC(=O)NC([CH]N)NC(=O)c1ccccc1 + [H] (hydrogen atom); 387.5
C-N: CC([NH])=O + NC[CH]NC(=O)c1ccccc1; 379.2
C-N: CC(=O)N[CH]CN + [NH]C(=O)c1ccccc1; 377.6
C-H: CC(=O)N[C](CN)NC(=O)c1ccccc1 + [H] (hydrogen atom); 367.8
C-N: [CH2]C(NC(C)=O)NC(=O)c1ccccc1 + [NH2] (amino radical); 366.2
C-C: [CH3] (methyl radical) + NCC(N[C]=O)NC(=O)c1ccccc1; 360.9
C-C: CC(=O)N[CH]NC(=O)c1ccccc1 + [CH2]N; 310.3

### CC(=O)NC(CO)NC(=O)c1ccccc1

C-H: CC(=O)NC(CO)NC(=O)c1[c]cccc1 + [H] (hydrogen atom); 480.1
C-H: CC(=O)NC(CO)NC(=O)c1cc[c]cc1 + [H] (hydrogen atom); 472.2
C-H: CC(=O)NC(CO)NC(=O)c1c[c]ccc1 + [H] (hydrogen atom); 472.0
O-H: CC(=O)NC(C[O])NC(=O)c1ccccc1 + [H] (hydrogen atom); 460.2
N-H: CC(=O)[N]C(CO)NC(=O)c1ccccc1 + [H] (hydrogen atom); 457.1
N-H: CC(=O)NC(CO)[N]C(=O)c1ccccc1 + [H] (hydrogen atom); 452.4
C-C: CC(=O)NC(CO)N[C]=O + [c]1ccccc1 (phenyl radical); 431.5
C-N: CC(=O)NC([NH])CO + O=[C]c1ccccc1; 420.7
C-O: [CH2]C(NC(C)=O)NC(=O)c1ccccc1 + [OH] (hydroxyl radical); 420.1
C-N: C[C]=O (acetyl radical) + [NH]C(CO)NC(=O)c1ccccc1; 419.9
C-H: [CH2]C(=O)NC(CO)NC(=O)c1ccccc1 + [H] (hydrogen atom); 411.7
C-N: CC([NH])=O + O=C(N[CH]CO)c1ccccc1; 402.9
C-H: CC(=O)NC([CH]O)NC(=O)c1ccccc1 + [H] (hydrogen atom); 401.1
C-N: CC(=O)N[CH]CO + [NH]C(=O)c1ccccc1; 400.3
C-H: CC(=O)N[C](CO)NC(=O)c1ccccc1 + [H] (hydrogen atom); 384.0
C-C: [CH3] (methyl radical) + O=[C]NC(CO)NC(=O)c1ccccc1; 377.6
C-C: CC(=O)N[CH]NC(=O)c1ccccc1 + [CH2]O; 346.3

### CC(=O)NC(F)NC(=O)c1ccccc1

C-H: CC(=O)NC(F)NC(=O)c1cc[c]cc1 + [H] (hydrogen atom); 472.2
C-H: CC(=O)NC(F)NC(=O)c1c[c]ccc1 + [H] (hydrogen atom); 472.2
N-H: CC(=O)NC(F)[N]C(=O)c1ccccc1 + [H] (hydrogen atom); 466.9
C-H: CC(=O)NC(F)NC(=O)c1[c]cccc1 + [H] (hydrogen atom); 464.8
N-H: CC(=O)[N]C(F)NC(=O)c1ccccc1 + [H] (hydrogen atom); 461.0
C-F: CC(=O)N[CH]NC(=O)c1ccccc1 + [F] (fluorine atom); 451.4
C-C: CC(=O)NC(F)N[C]=O + [c]1ccccc1 (phenyl radical); 431.0
C-N: CC([NH])=O + O=C(N[CH]F)c1ccccc1; 419.1
C-H: CC(=O)N[C](F)NC(=O)c1ccccc1 + [H] (hydrogen atom); 417.0
C-N: CC(=O)N[CH]F + [NH]C(=O)c1ccccc1; 415.0
C-N: C[C]=O (acetyl radical) + [NH]C(F)NC(=O)c1ccccc1; 412.1
C-H: [CH2]C(=O)NC(F)NC(=O)c1ccccc1 + [H] (hydrogen atom); 411.9
C-N: CC(=O)NC([NH])F + O=[C]c1ccccc1; 409.1
C-C: [CH3] (methyl radical) + O=[C]NC(F)NC(=O)c1ccccc1; 377.7

### CC(=O)NC(N)NC(=O)c1ccccc1

C-H: CC(=O)NC(N)NC(=O)c1cc[c]cc1 + [H] (hydrogen atom); 472.2
C-H: CC(=O)NC(N)NC(=O)c1c[c]ccc1 + [H] (hydrogen atom); 471.9
C-H: CC(=O)NC(N)NC(=O)c1[c]cccc1 + [H] (hydrogen atom); 466.0
N-H: CC(=O)[N]C(N)NC(=O)c1ccccc1 + [H] (hydrogen atom); 452.6
N-H: CC(=O)NC(N)[N]C(=O)c1ccccc1 + [H] (hydrogen atom); 449.3
N-H: CC(=O)NC([NH])NC(=O)c1ccccc1 + [H] (hydrogen atom); 435.2
C-C: CC(=O)NC(N)N[C]=O + [c]1ccccc1 (phenyl radical); 424.8
C-H: [CH2]C(=O)NC(N)NC(=O)c1ccccc1 + [H] (hydrogen atom); 413.0
C-N: CC(=O)NC([NH])N + O=[C]c1ccccc1; 405.0
C-N: C[C]=O (acetyl radical) + [NH]C(N)NC(=O)c1ccccc1; 404.9
C-N: CC([NH])=O + N[CH]NC(=O)c1ccccc1; 393.5
C-N: CC(=O)N[CH]N + [NH]C(=O)c1ccccc1; 391.2
C-H: CC(=O)N[C](N)NC(=O)c1ccccc1 + [H] (hydrogen atom); 373.3
C-C: [CH3] (methyl radical) + NC(N[C]=O)NC(=O)c1ccccc1; 370.7
C-N: CC(=O)N[CH]NC(=O)c1ccccc1 + [NH2] (amino radical); 339.8